Conformers of C=C[C@H](CO)C[C@H](C=C)C1CCC1, calculated (gas phase, atoms numbered as in the SMILES, hydrogens last, ±0.4 kJ/mol)

conformer: shape | energy above the lowest (kJ/mol)
- 1: C1-C2-C3-C4 -119°; C2-C3-C4-O5 63°; C3-C4-O5-H20 -179°; C2-C3-C6-C7 -63°; C3-C6-C7-C8 -63° | 0.0
- 2: C1-C2-C3-C4 -113°; C2-C3-C4-O5 178°; C3-C4-O5-H20 -177°; C2-C3-C6-C7 -58°; C3-C6-C7-C8 -58° | 3.5
- 3: C1-C2-C3-C4 -119°; C2-C3-C4-O5 -64°; C3-C4-O5-H20 175°; C2-C3-C6-C7 -66°; C3-C6-C7-C8 -67° | 5.4
- 4: C1-C2-C3-C4 -10°; C2-C3-C4-O5 -69°; C3-C4-O5-H20 52°; C2-C3-C6-C7 -180°; C3-C6-C7-C8 -179° | 6.8
- 5: C1-C2-C3-C4 -110°; C2-C3-C4-O5 -61°; C3-C4-O5-H20 75°; C2-C3-C6-C7 -62°; C3-C6-C7-C8 -69° | 9.8